**Calculated geometry (gas phase, Å, at the energy minimum)**

18
C7H9NS
H -1.770 0.358 1.374
C 1.551 0.452 0.366
C -0.812 2.206 1.298
H 0.363 -1.091 -1.506
H 0.547 0.020 2.183
C 1.579 1.359 -0.609
C -1.205 -2.509 -1.508
H 2.466 -0.050 0.656
C -0.935 0.818 0.849
H 0.699 1.897 -0.933
H -1.859 -3.147 -0.930
C -0.291 -1.732 -0.925
S 0.012 -1.768 0.800
H 2.509 1.607 -1.099
H -1.296 -2.529 -2.584
N -0.713 3.296 1.669
H -1.179 0.808 -0.214
C 0.333 0.004 1.112

Structure: C=CS[C@@H](C=C)CC#N

20
C7H10O2S
H -0.623 -0.892 -1.865
H -1.843 -3.452 0.399
H -0.328 2.707 -0.965
O -1.107 -2.921 0.069
C 1.621 0.054 2.630
H 1.702 1.077 0.785
H 1.298 0.404 -2.180
C -0.045 1.677 -1.151
C -0.571 -0.780 -0.778
H 2.694 -0.002 2.740
H 1.007 -0.372 3.411
H 1.497 2.213 -2.473
C -0.844 0.664 -0.395
C 1.083 0.657 1.568
C 0.969 1.413 -1.975
H -1.908 0.865 -0.535
C -1.611 -1.702 -0.201
H 0.419 -1.102 -0.460
O -2.767 -1.423 -0.030
S -0.642 0.916 1.407

Structure: C=CS[C@@H](C=C)CC(=O)O